## Tautomers, computed (isolated molecules, 298.15 K, ±1.7 kJ/mol)

tautomer A	tautomer B	ΔH (A to B) (kJ/mol)	ΔG (A to B) (kJ/mol)
CC(=O)NCS(=O)(=O)O	CC(O)=NCS(=O)(=O)O	63	61
CC(=O)NCS(=O)(=O)O	C=C(O)NCS(=O)(=O)O	118	119